## Heats of reaction (computed, isolated molecules, 298.15 K, machine-learned potential, ±3 kJ/mol)

reaction: type | reaction enthalpy (kJ/mol) | Gibbs energy of reaction (kJ/mol) | log10 K
- CSc1ccnc(SC)c1 + hydrogen peroxide (OO) → CSc1ccnc(S(C)=O)c1 + water (O): oxidation of the sulfur atom with hydrogen peroxide | -207.7 | -200.8 | 35.2
- CSc1ccnc(SC)c1 + chlorine (ClCl) → CSc1ccnc(SCCl)c1 + hydrogen chloride (Cl): chlorination of a saturated carbon | -109.2 | -105.0 | 18.4
- CSc1ccnc(SC)c1 + nitric acid (O[N+](=O)[O-]) → CSc1cc(SC)c([N+](=O)[O-])cn1 + water (O): nitration of the aromatic ring with nitric acid | -94.7 | -89.0 | 15.6
- CSc1ccnc(SC)c1 + chlorine (ClCl) → CSc1cc(SC)c(Cl)cn1 + hydrogen chloride (Cl): chlorination of the aromatic ring | -105.4 | -103.9 | 18.2
- CSc1ccnc(SC)c1 + hydrogen peroxide (OO) → CSc1cc(S(C)=O)ccn1 + water (O): oxidation of the sulfur atom with hydrogen peroxide | -202.4 | -196.4 | 34.4
- CSc1ccnc(SC)c1 + chlorine (ClCl) → CSc1cc(SCCl)ccn1 + hydrogen chloride (Cl): chlorination of a saturated carbon | -100.7 | -98.1 | 17.2
- CSc1ccnc(SC)c1 + chlorine (ClCl) → CSc1cc(Cl)nc(SC)c1 + hydrogen chloride (Cl): chlorination of the aromatic ring | -128.7 | -126.6 | 22.2
- CSc1ccnc(SC)c1 + nitric acid (O[N+](=O)[O-]) → CSc1cc(SC)nc([N+](=O)[O-])c1 + water (O): nitration of the aromatic ring with nitric acid | -122.0 | -116.1 | 20.3
- CC(C)C=CC(C=O)CC#N + water (O) → CC(C)CC(O)C(C=O)CC#N: addition of water to the C=C bond | -34.0 | 13.7 | -2.4
- CC(C)C=CC(C=O)CC#N + hydrogen chloride (Cl) → CC(C)C(Cl)CC(C=O)CC#N: addition of hydrogen chloride to the C=C bond | -61.3 | -13.0 | 2.3
- CC(C)C=CC(C=O)CC#N + hydrogen peroxide (OO) → CC(C)C=CC(CC#N)C(=O)O + water (O): oxidation of the C(=O)-H group with hydrogen peroxide | -363.5 | -357.6 | 62.7
- CC(C)C=CC(C=O)CC#N + water (O) → CC(C)C(O)CC(C=O)CC#N: addition of water to the C=C bond | -41.7 | 10.0 | -1.8
- CC(C)C=CC(C=O)CC#N + water (O) → CC(C)C=CC(C=O)CC(N)=O: addition of water to the C≡N bond | -76.2 | -26.8 | 4.7
- CC(C)C=CC(C=O)CC#N + 1,3-butadiene (C=CC=C) → CC(C)C1CC=CCC1C(C=O)CC#N: Diels-Alder reaction with 1,3-butadiene | -151.2 | -83.8 | 14.7
- CC(C)C=CC(C=O)CC#N + hydroxylamine (NO) → CC(C)C=CC(C=NO)CC#N + water (O): oxime formation | -54.0 | -47.4 | 8.3
- CC(C)C=CC(C=O)CC#N + hydrogen bromide (Br) → CC(C)CC(Br)C(C=O)CC#N: addition of hydrogen bromide to the C=C bond | -65.6 | -16.3 | 2.9